Distorted molecules: computed positions (Å), relaxed positions (Å), forces (eV/Å, ±0.009) and work on the way back, half of force times distance (eV); atoms in the order of the SMILES, hydrogens last

OCCO/C=C\C1CC1

21
positions, relaxed positions, forces, work
O -2.02 2.57 -1.37 -2.02 2.57 -1.37 -0.02 0.01 0.02 0.00
C -1.84 2.77 0.02 -1.84 2.77 0.02 0.05 -0.03 -0.05 0.00
C -1.88 1.47 0.78 -1.88 1.47 0.78 -0.06 -0.20 0.13 0.00
O -0.80 0.69 0.29 -0.80 0.69 0.29 0.78 1.49 -1.06 0.00
C -0.69 -0.56 0.70 -0.77 -0.60 0.76 -6.04 -0.22 3.51 0.35
C 0.24 -1.42 0.50 0.24 -1.42 0.50 2.97 -1.47 -1.13 0.00
C 1.42 -1.07 -0.30 1.42 -1.07 -0.30 0.38 -0.29 -0.09 0.00
C 2.75 -1.70 0.05 2.75 -1.70 0.05 0.01 0.06 -0.03 0.00
C 2.03 -2.12 -1.20 2.03 -2.12 -1.20 0.00 0.05 -0.04 0.00
H -1.38 1.90 -1.63 -1.38 1.90 -1.63 0.02 0.00 -0.02 0.00
H -2.65 3.41 0.36 -2.65 3.41 0.36 0.00 -0.02 0.01 0.00
H -0.89 3.28 0.22 -0.89 3.28 0.22 0.00 0.01 0.00 0.00
H -2.82 0.96 0.60 -2.82 0.96 0.60 0.05 -0.03 0.00 0.00
H -1.76 1.65 1.85 -1.76 1.65 1.85 0.02 -0.03 -0.02 0.00
H -1.63 -0.90 1.35 -1.63 -0.90 1.35 1.97 0.59 -1.30 0.00
H 0.17 -2.43 0.90 0.17 -2.43 0.90 -0.16 0.14 0.03 0.00
H 1.46 -0.06 -0.66 1.46 -0.06 -0.66 0.00 -0.01 0.00 0.00
H 2.76 -2.39 0.88 2.76 -2.39 0.88 0.00 -0.01 0.02 0.00
H 3.64 -1.09 -0.05 3.64 -1.09 -0.05 0.01 -0.02 0.00 0.00
H 2.43 -1.80 -2.15 2.43 -1.80 -2.15 0.02 -0.02 0.01 0.00
H 1.56 -3.10 -1.20 1.56 -3.10 -1.20 0.00 -0.01 -0.01 0.00

Sum of the work: 0.35 eV. Energy above the relaxed shape: 0.38 eV

Sc1cccc(Cc2ccccc2)c1

26
positions, relaxed positions, forces, work
S -1.43 4.05 -0.32 -1.37 4.02 -0.27 1.58 -0.16 3.52 0.14
C -0.73 2.58 0.87 -0.79 2.69 0.74 -1.64 4.00 -4.45 0.56
C 0.00 3.03 1.88 -0.10 3.03 1.92 0.10 -4.35 2.51 0.05
C 0.37 1.98 2.78 0.36 2.02 2.75 1.49 3.92 -0.56 0.08
C 0.25 0.73 2.39 0.16 0.68 2.42 -0.71 -6.99 1.53 0.23
C -0.45 0.30 1.24 -0.52 0.34 1.25 0.69 -1.30 0.10 -0.05
C -0.71 -1.12 0.69 -0.74 -1.10 0.87 -4.53 -0.86 9.58 0.92
C 0.02 -1.54 -0.38 -0.04 -1.48 -0.41 -4.94 -2.48 -4.72 0.14
C 1.26 -1.40 -0.52 1.35 -1.40 -0.50 9.81 1.90 1.13 0.45
C 2.04 -1.68 -1.64 2.01 -1.74 -1.67 2.31 -0.56 -2.17 0.01
C 1.39 -2.09 -2.76 1.28 -2.16 -2.78 -2.48 -1.49 -3.68 0.23
C -0.17 -2.15 -2.79 -0.10 -2.24 -2.71 4.64 -1.08 1.38 0.27
C -0.69 -2.01 -1.55 -0.76 -1.90 -1.52 -3.16 1.63 0.43 0.21
C -0.88 1.29 0.46 -0.99 1.36 0.42 -2.08 0.07 -2.34 0.16
H -1.82 3.34 -1.29 -1.80 3.25 -1.28 -0.73 -1.68 -1.88 0.06
H 0.11 3.97 2.20 0.06 4.07 2.17 0.37 3.54 0.56 0.16
H 0.99 2.24 3.63 0.89 2.28 3.65 -0.30 -0.13 0.30 0.02
H 0.48 -0.17 3.09 0.52 -0.10 3.08 0.14 1.91 -1.07 0.07
H -1.85 -1.43 0.77 -1.81 -1.29 0.76 1.89 1.45 -1.37 0.15
H -0.61 -1.85 1.70 -0.39 -1.74 1.69 0.94 1.42 -2.13 0.19
H 1.94 -0.98 0.25 1.92 -1.06 0.36 -1.08 -0.16 0.23 0.03
H 3.25 -1.62 -1.81 3.09 -1.67 -1.72 -3.19 0.02 1.29 0.31
H 1.96 -2.48 -3.71 1.79 -2.42 -3.70 -1.17 1.12 1.98 0.14
H -0.75 -2.60 -3.57 -0.67 -2.56 -3.56 0.10 0.32 -0.54 0.01
H -1.83 -1.92 -1.46 -1.84 -1.97 -1.47 1.62 -0.66 -0.01 0.01
H -1.45 1.00 -0.44 -1.51 1.09 -0.49 0.33 0.62 0.38 0.01

Sum of the work: 4.55 eV. Energy above the relaxed shape: 4.71 eV

C#CCCC(=O)C(F)(F)F

15
positions, relaxed positions, forces, work
C 0.87 3.57 -0.02 0.88 3.44 -0.01 1.90 -16.41 0.85 1.08
C 1.03 2.25 0.05 1.03 2.25 0.05 -1.06 8.92 -0.47 0.00
C 1.18 0.80 0.12 1.18 0.80 0.12 -0.03 0.00 -0.02 0.00
C -0.17 0.10 -0.04 -0.17 0.10 -0.04 -0.05 -0.01 -0.01 0.00
C -0.03 -1.40 0.04 -0.03 -1.40 0.04 0.00 -0.02 0.00 0.00
O 1.01 -1.99 0.18 1.01 -1.99 0.18 0.02 0.00 0.00 0.00
C -1.35 -2.19 -0.08 -1.35 -2.19 -0.08 -0.03 0.01 0.00 0.00
F -1.15 -3.49 -0.05 -1.15 -3.49 -0.05 0.00 0.02 0.00 0.00
F -1.97 -1.88 -1.22 -1.97 -1.88 -1.22 0.01 -0.01 0.00 0.00
F -2.16 -1.86 0.93 -2.16 -1.86 0.93 0.01 0.00 0.00 0.00
H 0.76 4.50 -0.07 0.76 4.50 -0.07 -0.82 7.45 -0.38 0.00
H 1.86 0.46 -0.66 1.86 0.46 -0.66 0.01 0.01 -0.02 0.00
H 1.63 0.51 1.07 1.63 0.51 1.07 0.02 0.02 0.03 0.00
H -0.87 0.42 0.73 -0.87 0.42 0.73 0.00 0.01 0.00 0.00
H -0.64 0.35 -0.99 -0.64 0.35 -0.99 0.00 0.02 -0.01 0.00

Sum of the work: 1.08 eV. Energy above the relaxed shape: 1.07 eV